Calculated positions (Å) and forces (meV/Å, ±9), one bond to hydrogen stretched or pressed. Atoms in the order of the SMILES, hydrogens last

molecule	bond	relaxed length (Å)	length (Å)	force on H, away from its neighbour (meV/Å)	energy above the relaxed shape (meV)
C[C@H](O)[C@@H](O)CF	C1–H10	1.087	1.305	-4010	533
COC[SiH2]C	C5–H13	1.091	0.959	6359	365
C/N=C\Cc1ccccc1	C1–H13	1.092	1.420	-4281	958
C/N=C(/CC1CC1)c1ccccc1	C4–H17	1.094	1.313	-3791	511
C=C[C@H](OC/C=C\O)C1CCC1	O8–H21	0.968	1.162	-4527	556
CC#C/C=C\C=C/CO	O9–H19	0.959	1.151	-5175	618

C[C@H](O)[C@@H](O)CF

C1: at (0.969, -0.704, -1.616); force (1443, 1624, -2658)
C2: at (0.206, 0.320, -0.796); force (131, 143, -179)
O3: at (1.043, 1.392, -0.394); force (-51, -5, 14)
C4: at (-0.449, -0.313, 0.425); force (16, -67, -7)
O5: at (0.601, -0.753, 1.272); force (1, -2, 11)
C6: at (-1.325, 0.674, 1.155); force (-1, 21, 8)
F7: at (-1.802, 0.059, 2.313); force (3, -12, -9)
H8: at (1.737, -1.176, -1.006); force (122, 73, -130)
H9: at (0.300, -1.479, -1.988); force (54, 57, -161)
H10: at (1.538, -0.114, -2.631); force (-1736, -1833, 3115)
H11: at (-0.576, 0.772, -1.408); force (-3, 1, -2)
H12: at (1.642, 1.033, 0.267); force (15, -5, 11)
H13: at (-1.060, -1.165, 0.108); force (5, 4, 8)
H14: at (0.215, -0.964, 2.126); force (6, -6, -6)
H15: at (-0.759, 1.552, 1.454); force (7, 4, -6)
H16: at (-2.185, 0.962, 0.551); force (-10, 2, -9)

COC[SiH2]C

C1: at (-1.764, -0.317, -1.739); force (2, -20, 3)
O2: at (-0.540, -0.043, -1.097); force (7, -4, 22)
C3: at (-0.393, -0.794, 0.098); force (-17, 4, -20)
Si4: at (1.271, -0.361, 0.863); force (93, -2, -59)
C5: at (1.388, 1.472, 1.164); force (4478, -1809, -3646)
H6: at (-2.611, -0.067, -1.091); force (1, 2, -3)
H7: at (-1.805, 0.291, -2.638); force (-5, 3, -6)
H8: at (-1.834, -1.375, -2.012); force (-1, 11, 1)
H9: at (-1.210, -0.564, 0.797); force (5, -5, -8)
H10: at (-0.453, -1.870, -0.114); force (-5, 6, 4)
H11: at (1.378, -1.111, 2.135); force (-6, -4, 9)
H12: at (2.349, -0.815, -0.038); force (-5, -11, 5)
H13: at (0.681, 1.764, 1.743); force (-4692, 1929, 3834)
H14: at (2.336, 1.738, 1.630); force (68, -48, -93)
H15: at (1.301, 2.013, 0.222); force (80, -53, -46)

C/N=C\Cc1ccccc1

C1: at (1.358, 2.975, 0.825); force (-1771, -953, -2612)
N2: at (1.751, 1.777, 1.553); force (-269, 334, -390)
C3: at (0.947, 0.797, 1.632); force (-83, -106, 22)
C4: at (-0.443, 0.656, 1.065); force (-3, -6, -4)
C5: at (-0.524, -0.459, 0.050); force (13, 7, 24)
C6: at (0.443, -0.574, -0.949); force (19, -4, -1)
C7: at (0.357, -1.581, -1.904); force (7, -11, -34)
C8: at (-0.696, -2.488, -1.871); force (20, 26, 18)
C9: at (-1.660, -2.386, -0.875); force (15, 34, 17)
C10: at (-1.571, -1.378, 0.080); force (-26, -35, -11)
H11: at (0.799, 3.640, 1.484); force (-217, -66, -202)
H12: at (2.258, 3.498, 0.515); force (-125, -94, -305)
H13: at (0.570, 2.714, -0.327); force (2412, 932, 3416)
H14: at (1.306, -0.073, 2.180); force (7, 12, 26)
H15: at (-0.781, 1.591, 0.622); force (15, -35, 27)
H16: at (-1.121, 0.434, 1.892); force (30, -17, 11)
H17: at (1.272, 0.122, -0.972); force (-9, 7, -4)
H18: at (1.115, -1.658, -2.672); force (-18, 3, 21)
H19: at (-0.762, -3.271, -2.612); force (-2, -17, -15)
H20: at (-2.478, -3.090, -0.837); force (-18, -18, -1)
H21: at (-2.322, -1.305, 0.856); force (3, 5, -5)

C/N=C(/CC1CC1)c1ccccc1

C1: at (-0.619, 1.428, 2.627); force (18, 12, 5)
N2: at (-0.571, 1.798, 1.224); force (-12, 40, -51)
C3: at (-0.579, 0.899, 0.320); force (-180, -135, -136)
C4: at (-0.542, 1.334, -1.122); force (-2456, -1138, -1503)
C5: at (0.707, 0.850, -1.820); force (-250, -79, -119)
C6: at (1.990, 1.589, -1.577); force (-14, 86, 31)
C7: at (1.304, 1.685, -2.914); force (-10, 10, 2)
C8: at (-0.574, -0.577, 0.550); force (23, -16, 3)
C9: at (0.505, -1.191, 1.188); force (-13, -1, 1)
C10: at (0.529, -2.570, 1.364); force (31, -2, 17)
C11: at (-0.529, -3.349, 0.911); force (-24, -11, -7)
C12: at (-1.609, -2.745, 0.275); force (27, 8, -3)
C13: at (-1.625, -1.368, 0.085); force (-13, -15, 15)
H14: at (-0.865, 0.382, 2.815); force (1, -7, -3)
H15: at (-1.355, 2.063, 3.117); force (5, 2, -6)
H16: at (0.347, 1.649, 3.083); force (-7, -5, -1)
H17: at (-1.600, 0.874, -1.749); force (3041, 1349, 1818)
H18: at (-0.584, 2.423, -1.139); force (-165, -51, -93)
H19: at (0.788, -0.222, -1.937); force (9, -13, 8)
H20: at (2.907, 1.023, -1.519); force (-7, -15, 16)
H21: at (1.940, 2.451, -0.926); force (13, -3, -9)
H22: at (0.807, 2.614, -3.156); force (10, -30, 15)
H23: at (1.758, 1.179, -3.752); force (-6, 2, 5)
H24: at (1.329, -0.584, 1.539); force (3, 3, -3)
H25: at (1.374, -3.035, 1.854); force (-19, 9, -11)
H26: at (-0.513, -4.421, 1.050); force (3, 2, 3)
H27: at (-2.434, -3.346, -0.080); force (-7, -4, 3)
H28: at (-2.462, -0.903, -0.417); force (-4, 4, 1)

C=C[C@H](OC/C=C\O)C1CCC1

C1: at (-0.626, -2.981, 0.739); force (-14, 39, 15)
C2: at (0.005, -2.073, -0.003); force (-13, -18, -23)
C3: at (-0.103, -0.596, 0.221); force (46, -33, 152)
O4: at (-0.498, 0.079, -0.969); force (150, 36, 13)
C5: at (-1.841, -0.189, -1.358); force (-178, 101, -144)
C6: at (-2.226, 0.691, -2.504); force (-114, -97, -30)
C7: at (-1.599, 1.803, -2.899); force (393, -3, 333)
O8: at (-0.483, 2.348, -2.363); force (1437, -2597, 3047)
C9: at (1.215, 0.010, 0.639); force (16, -17, 3)
C10: at (1.774, -0.360, 2.030); force (-23, 9, 1)
C11: at (2.233, 1.108, 2.181); force (11, 5, 1)
C12: at (1.224, 1.492, 1.075); force (9, 17, -14)
H13: at (-0.498, -4.040, 0.569); force (11, -1, -3)
H14: at (-1.286, -2.682, 1.543); force (6, -7, -14)
H15: at (0.661, -2.380, -0.811); force (10, 2, -8)
H16: at (-0.850, -0.404, 1.004); force (10, 8, -27)
H17: at (-1.943, -1.242, -1.634); force (45, -7, 20)
H18: at (-2.500, -0.017, -0.496); force (26, 0, 25)
H19: at (-3.111, 0.403, -3.053); force (-5, -23, 11)
H20: at (-1.968, 2.378, -3.736); force (-24, 33, -51)
H21: at (-0.117, 1.613, -1.541); force (-1801, 2559, -3308)
H22: at (1.959, -0.169, -0.141); force (3, -1, 5)
H23: at (0.962, -0.594, 2.719); force (4, 0, -4)
H24: at (2.522, -1.146, 2.086); force (9, -5, -3)
H25: at (2.120, 1.577, 3.155); force (3, -8, -11)
H26: at (3.259, 1.237, 1.841); force (-17, 1, 3)
H27: at (1.522, 2.240, 0.344); force (-5, -1, 8)
H28: at (0.257, 1.770, 1.497); force (5, 9, 2)

CC#C/C=C\C=C/CO

C1: at (-2.204, 3.205, 1.736); force (30, 44, -8)
C2: at (-1.013, 2.430, 1.409); force (-13, -1, 7)
C3: at (-0.027, 1.785, 1.136); force (33, -11, -11)
C4: at (1.154, 1.054, 0.823); force (-32, 9, 4)
C5: at (1.168, -0.128, 0.172); force (16, -3, 5)
C6: at (-0.029, -0.798, -0.295); force (0, 0, -5)
C7: at (-0.079, -1.970, -0.953); force (16, -44, 10)
C8: at (1.086, -2.809, -1.367); force (1, 273, -23)
O9: at (1.138, -2.959, -2.783); force (-4, 4494, -2161)
H10: at (-2.268, 3.377, 2.809); force (-1, 0, 8)
H11: at (-3.104, 2.683, 1.420); force (-25, -16, -10)
H12: at (-2.179, 4.174, 1.239); force (-7, -20, 11)
H13: at (2.092, 1.494, 1.135); force (10, 1, 2)
H14: at (2.130, -0.587, -0.008); force (-5, -1, 0)
H15: at (-0.961, -0.289, -0.084); force (-10, 13, -3)
H16: at (-1.047, -2.350, -1.258); force (9, 5, 2)
H17: at (0.977, -3.821, -0.978); force (-12, -55, -49)
H18: at (2.027, -2.410, -0.987); force (-5, -3, 18)
H19: at (1.136, -1.903, -3.242); force (-2, -4685, 2203)